Computed electron affinities of radicals (isolated molecules, 298.15 K, machine-learned potential, ±0.02 eV)

radical,anion,electron affinity (eV)
[CH2]C(=O)CC(=O)C(=O)CCCO,[CH2-]C(=O)CC(=O)C(=O)CCCO,2.878
CC(=O)[CH]C(=O)C(=O)CCCO,CC(=O)[CH-]C(=O)C(=O)CCCO,3.377
CC(=O)CC(=O)C(=O)[CH]CCO,CC(=O)CC(=O)C(=O)[CH-]CCO,2.927
CC(=O)[CH]C(=O)C(=O)CS,CC(=O)[CH-]C(=O)C(=O)CS,3.385
CC(=O)CC(=O)C(=O)[CH]S,CC(=O)CC(=O)C(=O)[CH-]S,2.491
CC(=O)CC(=O)C(=O)C[S],CC(=O)CC(=O)C(=O)C[S-],3.128
[CH2]C(=O)CC(=O)C(=O)C[N+](=O)[O-],[CH2-]C(=O)CC(=O)C(=O)C[N+](=O)[O-],2.992
CC(=O)[CH]C(=O)C(=O)C[N+](=O)[O-],CC(=O)[CH-]C(=O)C(=O)C[N+](=O)[O-],3.586
[CH2]C(=O)CCC(=O)C(=O)CC(F)(F)F,[CH2-]C(=O)CCC(=O)C(=O)CC(F)(F)F,2.897
CC(=O)[CH]CC(=O)C(=O)CC(F)(F)F,CC(=O)[CH-]CC(=O)C(=O)CC(F)(F)F,2.736
CC(=O)C[CH]C(=O)C(=O)CC(F)(F)F,CC(=O)C[CH-]C(=O)C(=O)CC(F)(F)F,3.030
CC(=O)CCC(=O)C(=O)[CH]C(F)(F)F,CC(=O)CCC(=O)C(=O)[CH-]C(F)(F)F,3.243